Computed isomers (isolated molecules, 298.15 K):

**C7H14N2O2 (±2 kJ/mol)**

isomer: enthalpy above the lowest of these (kJ/mol)
- CCCNC(=O)NCC(C)=O: 0
- CC(=O)CC(=O)N(C)CCN: 57
- CN(C)N1C[C@H](CO)CC1=O: 161
- C=CC[C@H](NN(C)C)C(=O)O: 202
- ON[C@H]1CC[C@@H]2CCN[C@@H]2O1: 238

**C11H12O2 (±1 kJ/mol)**

- C=C(/C=C/CO)Oc1ccccc1: 0
- C=C(/C=C\CO)Oc1ccccc1: 9

**C10H13NO (±2 kJ/mol)**

- CC(=O)NCc1ccc(C)cc1: 0
- CCCC(=O)c1ccc(N)cc1: 30
- CC(=O)c1ccc(C(C)C)cn1: 44
- CC(=O)Cc1ccc(CN)cc1: 62
- CC/C(O)=C/c1ccc(N)cc1: 73
- C/C(=C/CN)Oc1ccccc1: 147
- C=CC/C=C/C=C/C=C/C(N)=O: 189
- COC[N@]1C[C@H]1c1ccccc1: 227

**C8H12O3 (±0.9 kJ/mol)**

- C=CCOC/C=C/OC(C)=O: 0
- C=CCOC/C=C\OC(C)=O: 2